Tautomers, computed (isolated molecules, 298.15 K, ±0.8 kcal/mol)

tautomer A: tautomer B, ΔH (A to B) (kcal/mol), ΔG (A to B) (kcal/mol), B at equilibrium (%)
- NNC1(NCCNCCO)CSCc2sc(N)nc21: N=c1[nH]c2c(s1)CSCC2(NN)NCCNCCO, 12.1, 11.1, <1